# Conformers, calculated (isolated molecules, atoms numbered as in the SMILES, hydrogens last, ±0.1 kcal/mol)

## CC(C)[C@H]1SC[C@H]2CCCC[C@]2(C#CCN)[C@H]1Br

conformer: shape, ΔE (kcal/mol)
1: C1-C2-C4-S5 58°; C14-C15-N16-H40 59°, 0.00
2: C1-C2-C4-S5 62°; C14-C15-N16-H40 58°, 0.32
3: C1-C2-C4-S5 58°; C14-C15-N16-H40 -58°, 0.56
4: C1-C2-C4-S5 57°; C14-C15-N16-H40 -177°, 1.37
5: C1-C2-C4-S5 -25°; C14-C15-N16-H40 -57°, 2.18

## CC(C)[C@H]1SC[C@H]2CCCC[C@]2(C#CCN)[C@@H]1Br

1: C1-C2-C4-S5 -66°; C14-C15-N16-H40 58°, 0.00
2: C1-C2-C4-S5 -66°; C14-C15-N16-H40 -58°, 1.25
3: C1-C2-C4-S5 -65°; C14-C15-N16-H40 174°, 1.26
4: C1-C2-C4-S5 60°; C14-C15-N16-H40 177°, 1.47
5: C1-C2-C4-S5 75°; C14-C15-N16-H40 -169°, 1.70